# Vibrations (calculated, isolated molecules, harmonic)

## CS(=O)(=O)[C@]1(COCCO)CCCCN1, C9H19NO4S

Harmonic vibrations (cm^-1): 51, 73, 83, 112, 136, 154, 187, 208, 220, 241, 258, 275, 280, 307, 331, 353, 365, 377, 405, 449, 489, 510, 515, 548, 579, 588, 619, 676, 776, 821, 846, 872, 878, 887, 917, 950, 979, 981, 991, 1033, 1044, 1076, 1100, 1115, 1124, 1138, 1159, 1167, 1190, 1198, 1224, 1259, 1263, 1285, 1311, 1314, 1334, 1345, 1347, 1370, 1382, 1393, 1398, 1408, 1419, 1427, 1449, 1460, 1471, 1484, 1492, 1495, 1500, 1502, 1509, 1512, 1523, 2971, 2998, 3018, 3021, 3030, 3044, 3063, 3070, 3079, 3083, 3086, 3093, 3111, 3114, 3127, 3165, 3193, 3546, 3725
Zero-point energy: 772 kJ/mol
Entropy at 298.15 K (vibrations below 60 cm^-1 counted as 60): 514.4 J/(mol K)
Rotational constants (GHz): 0.972, 0.402, 0.355

## CC(=O)O/C=C\CS(C)(=O)=O, C6H10O4S

Harmonic vibrations (cm^-1): 24, 30, 50, 76, 114, 141, 193, 196, 227, 300, 318, 377, 409, 439, 481, 547, 594, 600, 651, 704, 769, 814, 896, 949, 965, 971, 986, 998, 1047, 1071, 1108, 1174, 1203, 1250, 1266, 1274, 1350, 1377, 1401, 1415, 1452, 1462, 1464, 1479, 1487, 1722, 1829, 3064, 3067, 3072, 3141, 3144, 3170, 3179, 3186, 3215, 3245
Zero-point energy: 425 kJ/mol
Entropy at 298.15 K (vibrations below 60 cm^-1 counted as 60): 469.3 J/(mol K)
Rotational constants (GHz): 2.179, 0.445, 0.414

## CSc1ncsn1, C3H4N2S2

Harmonic vibrations (cm^-1): 93, 164, 185, 225, 360, 456, 497, 669, 710, 744, 822, 857, 868, 935, 986, 1003, 1213, 1294, 1357, 1378, 1468, 1480, 1492, 3062, 3161, 3163, 3232
Zero-point energy: 191 kJ/mol
Entropy at 298.15 K (vibrations below 60 cm^-1 counted as 60): 349.9 J/(mol K)
Rotational constants (GHz): 4.823, 1.275, 1.015